# Bond lengths and angles, calculated (gas phase, atoms numbered as in the SMILES, hydrogens last)

## CC(C)[C@@]12CCC[C@@H]1N[C@@H](OC(=O)c1ncns1)CC2

bond     length (Å)
C1-C2    1.529
C2-C3    1.529
C2-C4    1.554
C4-C5    1.541
C5-C6    1.544
C6-C7    1.544
C7-C8    1.524
C8-N9    1.470
N9-C10   1.411
C10-O11  1.492
O11-C12  1.318
C12=O13  1.210
C12-C14  1.489
C14:N15  1.310
N15:C16  1.361
C16:N17  1.317
N17:S18  1.641
C10-C19  1.511
C19-C20  1.525
C8-C4    1.541
S18:C14  1.707
C20-C4   1.532

angle      value (degrees)
C1-C2-C3   108.9
C1-C2-C4   112.0
C3-C2-C4   114.4
C2-C4-C5   108.7
C2-C4-C8   110.4
C2-C4-C20  110.8
C5-C4-C8   101.4
C5-C4-C20  113.5
C8-C4-C20  111.7
C4-C5-C6   105.7
C5-C6-C7   105.9
C6-C7-C8   105.0
C7-C8-N9   108.1
C7-C8-C4   103.8

## CC(C)[C@@]12CCC[C@@H]1N[C@H](OC(=O)c1ncns1)CC2

bond     length (Å)
C1-C2    1.527
C2-C3    1.528
C2-C4    1.550
C4-C5    1.561
C5-C6    1.538
C6-C7    1.522
C7-C8    1.532
C8-N9    1.458
N9-C10   1.404
C10-O11  1.507
O11-C12  1.314
C12=O13  1.213
C12-C14  1.488
C14:N15  1.310
N15:C16  1.361
C16:N17  1.317
N17:S18  1.641
C10-C19  1.509
C19-C20  1.524
C8-C4    1.550
S18:C14  1.707
C20-C4   1.539

angle      value (degrees)
C1-C2-C3   109.0
C1-C2-C4   112.5
C3-C2-C4   116.8
C2-C4-C5   108.7
C2-C4-C8   111.7
C2-C4-C20  114.9
C5-C4-C8   103.2
C5-C4-C20  108.7
C8-C4-C20  109.1
C4-C5-C6   107.1
C5-C6-C7   103.8
C6-C7-C8   101.5
C7-C8-N9   117.2
C7-C8-C4   104.8